Enthalpies of isomers, computed (isolated molecules, 298.15 K, machine-learned potential, ±0.9 kJ/mol)

C10H18OSi

| isomer | relative enthalpy (kJ/mol) |
| --- | --- |
| C[Si](C)(C)/C=C/C=C\C=C/CO | 14.3 |
| C[Si](C)(C)/C=C/C=C/C=C\CO | 5.9 |
| C[Si](C)(C)/C=C/C=C\C=C\CO | 1.8 |
| C[Si](C)(C)/C=C/C=C/C=C/CO | 0.0 |

C10H10N6O2

| isomer | relative enthalpy (kJ/mol) |
| --- | --- |
| C=Cc1cnc(OCc2nnn[nH]2)c(/C=N\O)c1 | 7.9 |
| C=Cc1cnc(OCc2nnn[nH]2)c(/C=N/O)c1 | 0.0 |

C5H9NO2S

| isomer | relative enthalpy (kJ/mol) |
| --- | --- |
| C[S@](=O)[C@@H]1CCC(=O)N1 | 0.7 |
| C[S@](=O)[C@H]1CCC(=O)N1 | 0.0 |